Calculated isomers (gas phase, 298.15 K)

C8H9NO3 (±0.9 kJ/mol):

isomer: ΔH relative to the lowest isomer listed (kJ/mol)
C=C[C@H](O/C=C/C#CC)[N+](=O)[O-]: 3.0
C=C[C@H](O/C=C\C#CC)[N+](=O)[O-]: 0.0

C9H8N2O2 (±2 kJ/mol):

N#C[C@H](C[N+](=O)[O-])c1ccccc1: 153.1
C[C@H](C#N)c1ccc([N+](=O)[O-])cc1: 141.7
N#CCCc1ccc([N+](=O)[O-])cc1: 139.4
N#Cc1ccc(CC[N+](=O)[O-])cc1: 134.2
N#Cc1ccc(CC(=O)NO)cc1: 0.0

C11H10BNO5 (±3 kJ/mol):

O=C(O)OB(O)c1cccc2c(NO)cccc12: 110.4
N#Cc1ccc(CC(=O)OC(=O)CB(O)O)cc1: 0.0

C11H12N6O (±3 kJ/mol):

O=C(NC1CCCC1)c1cnnc2cnnnc12: 364.8
O=C(N[C@H]1CCNc2nnccc21)c1cnc[nH]1: 140.8
CC(=O)Nc1cnc(N)nc1Nc1ccccn1: 0.0

C16H14N4O2 (±4 kJ/mol):

C[C@H](c1ccc(C#N)nc1)c1ccc2onnc2c1CCO: 109.5
O=C(COCc1cccc2ccccc12)Nc1cncnn1: 0.0

C13H18N4O4S (±1.3 kJ/mol):

CC(=O)[C@]12SC[C@H](C)[C@@H](C)[C@]1(O)[C@@]2(C)OC(=O)n1cnnn1: 126.1
CC(=O)[C@]12SC[C@H](C)[C@@H](C)[C@@]1(O)[C@]2(C)OC(=O)n1cnnn1: 11.7
CC(=O)[C@]12SC[C@H](C)[C@H](C)[C@@]1(O)[C@@]2(C)OC(=O)n1cnnn1: 10.6
CC(=O)[C@]12SC[C@H](C)[C@@H](C)[C@@]1(O)[C@@]2(C)OC(=O)n1cnnn1: 0.0

C7H10O5 (±2 kJ/mol):

O=CC(C=O)OC1OCCCO1: 244.6
COC(=O)C(=O)/C=C\[C@H](O)CO: 193.6
CO/C=C/C(=O)OCCC(=O)O: 99.6
CC(=O)OC(=O)CCC(=O)CO: 55.3
CC(=O)O[C@H](CC(=O)O)C(C)=O: 0.0

C9H14O3S (±2 kJ/mol):

C=C(CO/C=C\C1CC1)S(C)(=O)=O: 234.2
C=CCC(=C)CO/C=C/S(C)(=O)=O: 198.8
COCC[C@H](O)[C@@H](O)c1cccs1: 37.2
COC[C@H](O)[C@@H](O)Cc1cccs1: 36.4
OCCC[C@H](O)[C@@H](O)c1cccs1: 0.0